Computed torsional profiles of [C-]#[N+]CC(C)(C)C (isolated molecules, the rest relaxed at each angle, atoms numbered as in the SMILES, hydrogens last, from a machine-learned potential, ±0.4 kJ/mol):

N2-C3-C4-C5 angle (degrees): relative energy (kJ/mol)
-165: 3.0
-150: 10.8
-135: 19.3
-120: 22.8
-105: 18.6
-90: 10.1
-75: 2.7
-60: 0.0
-45: 3.2
-30: 10.9
-15: 19.1
0: 22.8
15: 19.1
30: 10.9
45: 3.2
60: 0.0
75: 2.7
90: 10.1
105: 18.6
120: 22.8
135: 19.3
150: 10.8
165: 3.0
180: 0.0